**Proton affinities (computed, gas phase, 298.15 K, ±0.4 kcal/mol)**

**NNc1cncnc1**

ion formed: atom | proton affinity (kcal/mol)
NNc1cnc[nH+]c1: N | 223.4
N[NH2+]c1cncnc1: N | 199.1
[NH3+]Nc1cncnc1: N | 198.9

**NNc1cnco1**

NNc1c[nH+]co1: N | 219.0
[NH3+]Nc1cnco1: N | 200.9
N[NH2+]c1cnco1: N | 198.0